## Computed electron affinities of radicals (gas phase, 298.15 K, ±2 kJ/mol)

radical,anion,electron affinity (kJ/mol)
CC(=O)OC1CCC(=O)[C](O)C1,CC(=O)OC1CCC(=O)[C-](O)C1,147
[NH]C(C(=O)OCC=O)C(F)(F)F,[NH-]C(C(=O)OCC=O)C(F)(F)F,202
N[C](C(=O)OCC=O)C(F)(F)F,N[C-](C(=O)OCC=O)C(F)(F)F,210
[CH2]C(=O)OC1CCC(=O)C(O)C1,[CH2-]C(=O)OC1CCC(=O)C(O)C1,211
CC(=O)OC1C[CH]C(=O)C(O)C1,CC(=O)OC1C[CH-]C(=O)C(O)C1,218
[CH2]C(=O)OOCc1ccncc1,[CH2-]C(=O)OOCc1ccncc1,224
NC(C(=O)O[CH]C=O)C(F)(F)F,NC(C(=O)O[CH-]C=O)C(F)(F)F,241
CC(=O)OC1CCC(=O)C([O])C1,CC(=O)OC1CCC(=O)C([O-])C1,254